Calculated deprotonation enthalpies (gas phase, 298.15 K, machine-learned potential, ±0.5 kcal/mol):

NCC1CCCCC1

ion formed: atom | deprotonation enthalpy (kcal/mol)
- [NH-]CC1CCCCC1: N | 395.5

O=C(O)C1CCCCC1

- O=C([O-])C1CCCCC1: O | 344.6
- O=C(O)[C-]1CCCCC1: C | 368.8

O=CC1CCCCC1

- O=C[C-]1CCCCC1: C | 363.7

OC1CCCCC1

- [O-]C1CCCCC1: O | 375.1

OCC1CCC(S)CC1

- OCC1CCC([S-])CC1: S | 350.3
- [O-]CC1CCC(S)CC1: O | 370.2

C#CC1CCCO1

- [C-]#CC1CCCO1: C | 374.7

C#CCC1CCCO1

- [C-]#CCC1CCCO1: C | 377.9